**Calculated enthalpies of isomers (isolated molecules, 298.15 K)**

C16H27NO2 (±0.3 kcal/mol):

isomer,ΔH relative to the lowest isomer listed (kcal/mol)
CC(C)[C@@]12CCC[C@H]1N(C(=O)C1CCC1)CCCO2,6.8
CC(C)[C@@]12CCC[C@@H]1N(C(=O)C1CCC1)CCCO2,0.0

C5H8O3S (±0.19 kcal/mol):

isomer,ΔH relative to the lowest isomer listed (kcal/mol)
O=C1O[C@@H](S)C[C@H]1CO,0.5
O=C1O[C@@H](S)C[C@@H]1CO,0.0

C7H14N2OS (±0.2 kcal/mol):

isomer,ΔH relative to the lowest isomer listed (kcal/mol)
CC(C)[C@@](N)(C#N)C[S@](C)=O,0.8
CC(C)[C@@](N)(C#N)C[S@@](C)=O,0.0

C8H9BN2O2 (±0.2 kcal/mol):

isomer,ΔH relative to the lowest isomer listed (kcal/mol)
OB(O)/C=C\C=N/c1ccncc1,5.4
OB(O)/C=C/C=N\c1ccncc1,3.6
OB(O)/C=C/C=N/c1ccncc1,1.5
OB(O)/C=C\C=N\c1ccncc1,0.0

C9H7ClO4 (±0.6 kcal/mol):

isomer,ΔH relative to the lowest isomer listed (kcal/mol)
O=C(O)CC(=O)Oc1ccc(Cl)cc1,9.1
O=C(O)COC(=O)c1cccc(Cl)c1,6.4
O=C(O)c1cccc(C(=O)OCCl)c1,5.0
O=C(O)C(C(=O)O)c1ccc(Cl)cc1,0.0

C9H9N7O2S (±0.3 kcal/mol):

isomer,ΔH relative to the lowest isomer listed (kcal/mol)
Nc1cc(/C=N\O)nc(NC(=O)Nc2cnns2)c1,2.2
Nc1cc(/C=N/O)nc(NC(=O)Nc2cnns2)c1,0.0

C7H8O2S (±0.2 kcal/mol):

isomer,ΔH relative to the lowest isomer listed (kcal/mol)
C#C/C=C\C(=C)S(C)(=O)=O,0.7
C#C/C=C/C(=C)S(C)(=O)=O,0.0

C12H8F3NO (±0.3 kcal/mol):

isomer,ΔH relative to the lowest isomer listed (kcal/mol)
N#CCC(=O)/C=C\c1ccc(C(F)(F)F)cc1,4.6
N#CCC(=O)/C=C/c1ccc(C(F)(F)F)cc1,0.0